# Computed bonds broken and formed (gas phase, 298.15 K, bond dissociation enthalpies in kJ/mol, ±2 kJ/mol)

COc1ccc(F)[nH]1 + N → NF + COc1ccc[nH]1; broken F-C in COc1ccc(F)[nH]1 538, N-H in N 449; formed F-N in NF 292, C-H in COc1ccc[nH]1 503; ΔH 987 - 795 = 192 kJ/mol